# Interaction energies (calculated, isolated molecules, molecules kept rigid in the shapes that they have in contact, zero with the same shapes far apart, ±0.004 eV)

## CSC and c1ccc2[nH]ccc2c1, S···H

distance (Å): interaction energy (eV)
- 2.06: -0.120
- 2.26: -0.251
- 2.46: -0.282
- 2.66: -0.266
- 2.86: -0.233
- 3.16: -0.178
- 3.46: -0.133
- 3.96: -0.080
- 4.46: -0.050
- 5.46: -0.022
- 6.46: -0.011
- 8.46: -0.004

## NC(N)=[NH2+] and NN, H···N

- 1.50: -0.744
- 1.70: -1.097
- 1.90: -1.179
- 2.10: -1.130
- 2.30: -1.027
- 2.60: -0.851
- 2.90: -0.695
- 3.40: -0.500
- 3.90: -0.373
- 4.90: -0.232
- 5.90: -0.156
- 7.90: -0.086

## CC#N and NN, C···N

- 2.85: -0.124
- 3.05: -0.204
- 3.25: -0.223
- 3.45: -0.212
- 3.65: -0.189
- 3.95: -0.151
- 4.25: -0.118
- 4.75: -0.078
- 5.25: -0.053
- 6.25: -0.027
- 7.25: -0.016
- 9.25: -0.007

## Nc1cnco1 and Clc1ccccc1, N···Cl

- 3.20: -0.137
- 3.40: -0.228
- 3.60: -0.249
- 3.80: -0.236
- 4.00: -0.210
- 4.30: -0.166
- 4.60: -0.128
- 5.10: -0.081
- 5.60: -0.050
- 6.60: -0.022
- 7.60: -0.012
- 9.60: -0.004

## C[C@@H](N)C=O and c1cnc[nH]1, N···H

- 1.57: -0.157
- 1.77: -0.338
- 1.97: -0.378
- 2.17: -0.356
- 2.37: -0.311
- 2.67: -0.238
- 2.97: -0.177
- 3.47: -0.106
- 3.97: -0.066
- 4.97: -0.028
- 5.97: -0.013
- 7.97: -0.004

## CCC(C)=S and CBr, C···Br

- 3.30: -0.092
- 3.50: -0.150
- 3.70: -0.164
- 3.90: -0.155
- 4.10: -0.137
- 4.40: -0.108
- 4.70: -0.082
- 5.20: -0.051
- 5.70: -0.032
- 6.70: -0.015
- 7.70: -0.009
- 9.70: -0.003